(AlH3)3 clusters (±0.05 eV), calculated

isomer  shape    neighbours per atom  relative energy (eV)
A       long     2.2                  0.0
B       compact  2.0                  0.5

Isomer A (Å):
12
Al3H9
Al     -0.759      0.457      0.117
H       0.899     -1.790      2.365
H      -4.201      0.066     -0.697
H      -0.434      1.501     -0.993
Al      1.217     -0.529      1.493
H      -2.276      1.116      0.822
H       0.598     -0.708     -0.058
H      -0.105      0.581      1.686
H       2.523      0.336      1.461
H      -1.782     -0.876     -0.170
H      -3.536     -1.009      1.827
Al     -3.241     -0.224      0.505

Neighbours:
Al: 2 with 4 H, 1 with 5 H
H: 5 with 1 Al, 4 with 2 Al

Isomer B (Å):
Al (-0.48, 0.89, 0.21); H (0.46, -2.27, 1.89); H (-3.96, -0.68, -0.44); H (0.27, 2.12, -0.39); Al (0.98, -0.95, 1.25); H (-2.08, 0.98, 0.10); H (0.21, -0.57, -0.28); H (0.08, 0.47, 1.75); H (2.46, -0.46, 1.09); H (-1.86, -1.24, 1.18); H (-3.71, 0.53, 2.04); Al (-3.12, -0.32, 0.84)

Neighbours:
Al: 3 with 4 H
H: 6 with 1 Al, 3 with 2 Al


(CaO)6 clusters (machine-learned potential, ±0.05 eV)

| isomer | shape | neighbours per atom | relative energy (eV) |
| --- | --- | --- | --- |
| A | compact | 3.3 | 0.0 |
| B | compact | 3.0 | 0.3 |
| C | long | 3.0 | 2.2 |
| D | round | 3.0 | 2.6 |
| E | compact | 3.0 | 3.0 |
| F | compact | 3.0 | 3.1 |
| G | long | 3.0 | 3.2 |

Isomer A (Å):
Ca -1.866 -1.509 1.029
O 2.554 -0.300 -0.710
Ca 1.690 1.249 -1.910
O 0.053 -0.432 1.134
Ca -0.910 1.300 -0.093
O -2.731 0.041 -0.170
Ca 1.960 0.670 1.105
O -1.281 -2.484 -0.786
Ca -2.138 -0.929 -1.985
O -0.230 0.173 -2.016
Ca 0.733 -1.560 -0.789
O 1.104 2.224 -0.096

Neighbours:
Ca: 4 with 3 O, 2 with 4 O
O: 4 with 3 Ca, 2 with 4 Ca

Isomer B (Å):
12
Ca6O6
Ca     -0.089     -1.574      1.749
O       1.807     -1.693     -2.109
Ca     -0.203     -2.432     -1.897
O       1.921     -0.848      1.491
Ca     -1.925     -0.296     -0.420
O      -0.933     -0.405     -2.327
Ca      1.191      1.181      1.065
O      -1.157     -2.306      0.029
Ca      2.912     -0.951     -0.417
O       2.140      1.057     -0.864
Ca      1.075      0.323     -2.585
O      -0.820      0.443      1.274

Neighbours:
Ca: 6 with 3 O
O: 6 with 3 Ca

Isomer C (Å):
12
Ca6O6
Ca     -1.374     -1.403      1.383
O       3.254      2.609      0.636
Ca      2.145      3.663     -0.643
O       0.722      2.143     -0.748
Ca     -0.789      0.572     -1.119
O      -2.524     -0.284     -0.006
Ca      1.924      0.952      0.673
O      -1.442     -3.072      0.036
Ca     -2.671     -1.948     -1.361
O      -0.847     -1.315     -2.309
Ca      0.347     -2.459     -0.980
O       0.552     -0.790      0.467

Neighbours:
Ca: 4 with 3 O, 1 with 2 O, 1 with 4 O
O: 4 with 3 Ca, 1 with 2 Ca, 1 with 4 Ca